# Computed enthalpies of isomers (gas phase, 298.15 K)

## C4H3ClN2 (±1.4 kJ/mol)

isomer: enthalpy above the lowest of these (kJ/mol)
Clc1ccncn1: 0
Clc1cncnc1: 13
Clc1cnccn1: 21
N#CC[C@H](Cl)C#N: 59
Clc1ccnnc1: 102

## C10H17NSi (±2 kJ/mol)

C[Si](C)(C)c1ccccc1CN: 0
C[Si](C)(C)C1=CCC[C@H]1CC#N: 43

## C8H8N2O4 (±3 kJ/mol)

CC(=O)Nc1cc(O)cc(C(=O)O)n1: 0
NC(=O)c1cc(CO)cc(C(=O)O)n1: 28

## C10H19NOS (±1 kJ/mol)

OCC[C@]12CCCN[C@@H]1CSCC2: 0
OCC[C@]12CCCN[C@H]1CSCC2: 20